Calculated positions (pm), relaxed positions (pm), forces (nN, ±0.014) and work on the way back, half of force times distance (zJ), distorted molecules. Atoms in the order of the SMILES, hydrogens last

# C[Si](C)(C)Cc1cccc(CC#N)c1

| atom | x (pm) | y (pm) | z (pm) | x0 (pm) | y0 (pm) | z0 (pm) | Fx (nN) | Fy (nN) | Fz (nN) | work (zJ) |
| --- | --- | --- | --- | --- | --- | --- | --- | --- | --- | --- |
| C1 | 199.2 | -181.3 | -84.6 | 199.2 | -181.3 | -84.6 | -0.003 | -0.022 | -0.038 | 0 |
| Si2 | 137.5 | -20.9 | -157.8 | 137.5 | -20.9 | -157.8 | 0.021 | 0.020 | 0.044 | 0 |
| C3 | 257.6 | 41.3 | -286.7 | 257.6 | 41.3 | -286.7 | 0.015 | -0.003 | 0.012 | 0 |
| C4 | -31.0 | -46.0 | -233.8 | -31.0 | -46.0 | -233.8 | 0.013 | 0.024 | -0.035 | 0 |
| C5 | 126.1 | 108.7 | -20.4 | 126.1 | 108.7 | -20.4 | 0.063 | 0.002 | -0.123 | 0 |
| C6 | 36.9 | 65.3 | 91.8 | 36.9 | 65.3 | 91.8 | -0.082 | -0.015 | 0.023 | 0 |
| C7 | 88.1 | -1.1 | 203.4 | 88.1 | -1.1 | 203.4 | 1.596 | -0.032 | -0.187 | 0 |
| C8 | 3.8 | -46.7 | 303.9 | 3.8 | -46.7 | 303.9 | 7.932 | -0.096 | -1.380 | 0 |
| C9 | -120.5 | -20.2 | 278.7 | -133.6 | -27.5 | 294.4 | -11.648 | -6.268 | 13.619 | 206 |
| C10 | -186.5 | 38.8 | 184.0 | -186.5 | 38.8 | 184.0 | -0.980 | 3.923 | -6.973 | 0 |
| C11 | -335.6 | 63.3 | 176.5 | -335.6 | 63.3 | 176.5 | 0.173 | -0.314 | 0.568 | 0 |
| C12 | -386.6 | 63.0 | 39.4 | -386.6 | 63.0 | 39.4 | 0.161 | -0.040 | -0.058 | 0 |
| N13 | -424.7 | 63.6 | -69.8 | -424.7 | 63.6 | -69.8 | -0.012 | 0.011 | 0.071 | 0 |
| C14 | -101.2 | 84.5 | 84.0 | -101.2 | 84.5 | 84.0 | -0.200 | 0.788 | -1.410 | 0 |
| H15 | 130.5 | -218.7 | -8.6 | 130.5 | -218.7 | -8.6 | 0.009 | 0.002 | 0.004 | 0 |
| H16 | 208.6 | -257.8 | -161.9 | 208.6 | -257.8 | -161.9 | 0.000 | 0.026 | 0.031 | 0 |
| H17 | 297.2 | -168.7 | -38.1 | 297.2 | -168.7 | -38.1 | -0.010 | -0.003 | -0.006 | 0 |
| H18 | 267.4 | -30.3 | -368.4 | 267.4 | -30.3 | -368.4 | 0.005 | -0.009 | -0.020 | 0 |
| H19 | 356.8 | 56.8 | -244.1 | 356.8 | 56.8 | -244.1 | -0.012 | 0.000 | 0.000 | 0 |
| H20 | 224.3 | 135.9 | -329.4 | 224.3 | 135.9 | -329.4 | -0.007 | 0.010 | -0.002 | 0 |
| H21 | -25.6 | -118.1 | -315.6 | -25.6 | -118.1 | -315.6 | -0.005 | 0.000 | 0.008 | 0 |
| H22 | -103.0 | -83.6 | -161.1 | -103.0 | -83.6 | -161.1 | -0.019 | -0.012 | 0.019 | 0 |
| H23 | -70.7 | 47.1 | -274.5 | -70.7 | 47.1 | -274.5 | 0.005 | -0.018 | 0.002 | 0 |
| H24 | 227.0 | 128.3 | 16.7 | 227.0 | 128.3 | 16.7 | -0.006 | 0.008 | 0.006 | 0 |
| H25 | 89.5 | 201.7 | -64.5 | 89.5 | 201.7 | -64.5 | 0.008 | 0.001 | 0.017 | 0 |
| H26 | 194.9 | -17.0 | 211.2 | 194.9 | -17.0 | 211.2 | 0.133 | 0.057 | -0.155 | 0 |
| H27 | 45.0 | -98.2 | 389.6 | 45.0 | -98.2 | 389.6 | -0.655 | 0.077 | 0.002 | 0 |
| H28 | -199.2 | -63.8 | 372.4 | -199.2 | -63.8 | 372.4 | 3.257 | 1.849 | -3.945 | 0 |
| H29 | -389.1 | -13.0 | 233.1 | -389.1 | -13.0 | 233.1 | 0.046 | 0.006 | 0.035 | 0 |
| H30 | -360.7 | 159.7 | 221.1 | -360.7 | 159.7 | 221.1 | 0.057 | -0.047 | 0.020 | 0 |
| H31 | -142.8 | 134.8 | -2.6 | -142.8 | 134.8 | -2.6 | 0.147 | 0.070 | -0.146 | 0 |

Sum of the work: 206 zJ. Energy above the relaxed shape: 226 zJ

# CC(=O)CCC(=O)C(=O)Cc1cccs1

| atom | x (pm) | y (pm) | z (pm) | x0 (pm) | y0 (pm) | z0 (pm) | Fx (nN) | Fy (nN) | Fz (nN) | work (zJ) |
| --- | --- | --- | --- | --- | --- | --- | --- | --- | --- | --- |
| C1 | -216.1 | -170.4 | 361.3 | -216.1 | -170.4 | 361.3 | -0.043 | -0.014 | -0.084 | 0 |
| C2 | -172.7 | -49.6 | 283.0 | -172.7 | -49.6 | 283.0 | 0.107 | -0.016 | 0.099 | 0 |
| O3 | -97.7 | 33.6 | 329.0 | -97.7 | 33.6 | 329.0 | -0.069 | 0.014 | -0.051 | 0 |
| C4 | -227.4 | -37.3 | 142.2 | -227.4 | -37.3 | 142.2 | -0.216 | -0.064 | 0.080 | 0 |
| C5 | -160.3 | 74.1 | 65.1 | -160.3 | 74.1 | 65.1 | 0.931 | -1.362 | 0.125 | 0 |
| C6 | -14.9 | 44.1 | 41.1 | -14.9 | 44.1 | 41.1 | 4.766 | -9.673 | 1.528 | 0 |
| O7 | 50.7 | -97.1 | 63.3 | 35.2 | -64.7 | 58.2 | -6.035 | 12.822 | -2.006 | 260 |
| C8 | 72.2 | 160.8 | -8.5 | 72.2 | 160.8 | -8.5 | 0.690 | -1.563 | 0.251 | 0 |
| O9 | 25.8 | 272.1 | -14.5 | 25.8 | 272.1 | -14.5 | -0.357 | -0.295 | 0.136 | 0 |
| C10 | 213.2 | 126.0 | -50.7 | 213.2 | 126.0 | -50.7 | -0.071 | -0.010 | 0.037 | 0 |
| C11 | 210.7 | 66.8 | -188.7 | 210.7 | 66.8 | -188.7 | 0.000 | -0.013 | 0.003 | 0 |
| C12 | 205.5 | -65.3 | -223.7 | 205.5 | -65.3 | -223.7 | 0.014 | -0.026 | -0.019 | 0 |
| C13 | 199.5 | -84.8 | -364.4 | 199.5 | -84.8 | -364.4 | 0.029 | 0.003 | 0.029 | 0 |
| C14 | 199.5 | 33.1 | -433.3 | 199.5 | 33.1 | -433.3 | -0.021 | 0.030 | -0.076 | 0 |
| S15 | 206.6 | 167.7 | -328.0 | 206.6 | 167.7 | -328.0 | 0.008 | 0.028 | -0.015 | 0 |
| H16 | -169.5 | -259.0 | 317.7 | -169.5 | -259.0 | 317.7 | 0.002 | 0.031 | -0.003 | 0 |
| H17 | -185.4 | -160.7 | 464.9 | -185.4 | -160.7 | 464.9 | 0.002 | 0.013 | 0.014 | 0 |
| H18 | -324.1 | -183.9 | 354.7 | -324.1 | -183.9 | 354.7 | 0.029 | 0.000 | 0.011 | 0 |
| H19 | -215.1 | -133.3 | 92.0 | -215.1 | -133.3 | 92.0 | 0.043 | 0.005 | -0.032 | 0 |
| H20 | -335.0 | -19.7 | 149.9 | -335.0 | -19.7 | 149.9 | -0.020 | 0.032 | 0.000 | 0 |
| H21 | -207.0 | 89.1 | -32.6 | -207.0 | 89.1 | -32.6 | 0.076 | -0.046 | -0.080 | 0 |
| H22 | -167.2 | 169.4 | 117.2 | -167.2 | 169.4 | 117.2 | 0.212 | 0.051 | 0.031 | 0 |
| H23 | 254.7 | 52.8 | 18.3 | 254.7 | 52.8 | 18.3 | -0.068 | 0.002 | -0.015 | 0 |
| H24 | 272.2 | 217.3 | -47.7 | 272.2 | 217.3 | -47.7 | 0.020 | 0.053 | -0.020 | 0 |
| H25 | 205.1 | -144.7 | -150.6 | 205.1 | -144.7 | -150.6 | -0.024 | 0.017 | 0.024 | 0 |
| H26 | 196.0 | -181.5 | -412.0 | 196.0 | -181.5 | -412.0 | -0.004 | -0.011 | -0.004 | 0 |
| H27 | 196.5 | 47.9 | -540.0 | 196.5 | 47.9 | -540.0 | 0.000 | -0.004 | 0.034 | 0 |

Sum of the work: 260 zJ. Energy above the relaxed shape: 392 zJ

# C#C[C@@H](CCC)C(=O)O

| atom | x (pm) | y (pm) | z (pm) | x0 (pm) | y0 (pm) | z0 (pm) | Fx (nN) | Fy (nN) | Fz (nN) | work (zJ) |
| --- | --- | --- | --- | --- | --- | --- | --- | --- | --- | --- |
| C1 | 241.9 | 74.4 | -138.0 | 242.1 | 78.6 | -140.1 | 5.124 | 4.705 | -2.780 | 13 |
| C2 | 159.2 | 1.3 | -97.9 | 157.3 | 4.5 | -97.1 | -2.972 | -1.918 | 1.765 | 0 |
| C3 | 52.3 | -78.3 | -43.9 | 51.2 | -82.3 | -45.6 | 0.509 | -4.102 | -1.059 | 9 |
| C4 | -62.2 | -3.4 | 13.0 | -65.1 | -2.7 | 13.6 | -2.629 | -0.191 | 1.851 | 4 |
| C5 | -24.9 | 79.1 | 135.0 | -23.8 | 80.3 | 134.2 | 1.777 | 1.749 | -2.496 | 3 |
| C6 | -141.0 | 158.0 | 186.6 | -140.5 | 159.9 | 190.4 | 0.812 | 2.945 | 2.470 | 8 |
| C7 | 5.1 | -173.8 | -156.6 | 3.7 | -173.2 | -157.9 | -4.366 | 2.023 | -1.178 | 4 |
| O8 | -104.0 | -159.5 | -213.8 | -100.5 | -162.7 | -216.3 | 3.921 | -0.973 | 1.703 | 6 |
| O9 | 92.4 | -269.7 | -184.8 | 94.0 | -269.4 | -184.5 | 0.574 | 0.055 | 0.439 | 1 |
| H10 | 315.8 | 144.4 | -178.5 | 317.5 | 142.8 | -178.0 | -1.280 | -1.413 | 0.781 | 0 |
| H11 | 95.7 | -147.4 | 30.4 | 94.9 | -146.9 | 31.1 | -0.146 | 0.527 | 0.017 | 0 |
| H12 | -143.1 | -74.0 | 46.3 | -143.5 | -73.1 | 42.0 | 1.242 | 0.501 | -0.745 | 2 |
| H13 | -109.5 | 57.3 | -63.0 | -106.9 | 61.2 | -64.1 | 0.083 | 0.426 | -0.329 | 1 |
| H14 | 59.6 | 147.5 | 105.0 | 57.0 | 147.9 | 105.7 | -1.276 | -0.777 | 0.586 | 2 |
| H15 | 15.9 | 15.3 | 210.3 | 16.5 | 14.3 | 211.4 | 0.316 | -0.848 | 1.065 | 1 |
| H16 | -109.1 | 219.2 | 278.0 | -110.8 | 217.7 | 277.8 | -0.766 | -1.209 | -1.992 | 2 |
| H17 | -221.1 | 95.9 | 219.2 | -222.1 | 93.9 | 220.0 | -1.032 | -1.070 | 0.415 | 2 |
| H18 | -183.7 | 228.4 | 114.6 | -179.5 | 229.4 | 115.9 | 0.458 | -0.215 | -0.090 | 1 |
| H19 | 57.3 | -321.0 | -257.8 | 58.5 | -320.4 | -258.5 | -0.348 | -0.217 | -0.424 | 0 |

Sum of the work: 59 zJ. Energy above the relaxed shape: 60 zJ

# CC(=O)OC=C=C[Si](C)(C)C

| atom | x (pm) | y (pm) | z (pm) | x0 (pm) | y0 (pm) | z0 (pm) | Fx (nN) | Fy (nN) | Fz (nN) | work (zJ) |
| --- | --- | --- | --- | --- | --- | --- | --- | --- | --- | --- |
| C1 | -74.3 | -438.7 | -185.8 | -74.3 | -438.7 | -185.8 | 0.005 | 0.004 | 0.001 | 0 |
| C2 | -158.3 | -323.8 | -139.2 | -158.3 | -323.8 | -139.2 | -0.056 | -0.020 | 0.009 | 0 |
| O3 | -273.7 | -329.5 | -106.2 | -273.7 | -329.5 | -106.2 | 0.063 | 0.016 | -0.014 | 0 |
| O4 | -84.9 | -209.7 | -138.5 | -84.9 | -209.7 | -138.5 | -0.013 | 0.016 | 0.026 | 0 |
| C5 | -150.6 | -94.8 | -94.8 | -150.6 | -94.8 | -94.8 | 0.004 | -0.024 | -0.019 | 0 |
| C6 | -86.6 | 19.3 | -92.9 | -86.6 | 19.3 | -92.9 | -0.023 | -0.018 | 0.017 | 0 |
| C7 | -23.3 | 133.1 | -81.6 | -23.3 | 133.1 | -81.6 | -0.039 | 0.146 | 0.082 | 0 |
| Si8 | 68.0 | 179.5 | 75.6 | 68.0 | 179.5 | 75.6 | 0.870 | -0.534 | -0.478 | 0 |
| C9 | 56.0 | 37.2 | 194.8 | 56.0 | 37.2 | 194.8 | -0.119 | 0.054 | 0.092 | 0 |
| C10 | 245.9 | 214.7 | 31.5 | 245.9 | 214.7 | 31.5 | 0.139 | -0.293 | -0.154 | 0 |
| C11 | -0.3 | 334.7 | 144.4 | -10.7 | 333.0 | 146.9 | -6.088 | -1.572 | 1.228 | 35 |
| H12 | -136.0 | -527.4 | -193.6 | -136.0 | -527.4 | -193.6 | 0.004 | -0.001 | 0.002 | 0 |
| H13 | 6.3 | -455.3 | -114.7 | 6.3 | -455.3 | -114.7 | -0.003 | -0.008 | 0.000 | 0 |
| H14 | -29.2 | -415.1 | -281.9 | -29.2 | -415.1 | -281.9 | -0.006 | 0.002 | -0.008 | 0 |
| H15 | -253.6 | -107.9 | -65.7 | -253.6 | -107.9 | -65.7 | 0.014 | 0.003 | -0.014 | 0 |
| H16 | -24.1 | 200.9 | -166.8 | -24.1 | 200.9 | -166.8 | 0.006 | -0.017 | 0.001 | 0 |
| H17 | -47.9 | 15.2 | 219.5 | -47.9 | 15.2 | 219.5 | 0.026 | -0.004 | 0.003 | 0 |
| H18 | 108.6 | 60.2 | 287.6 | 108.6 | 60.2 | 287.6 | -0.003 | -0.009 | -0.019 | 0 |
| H19 | 99.8 | -53.2 | 152.3 | 99.8 | -53.2 | 152.3 | 0.004 | 0.042 | -0.019 | 0 |
| H20 | 253.4 | 297.1 | -39.6 | 253.4 | 297.1 | -39.6 | -0.030 | -0.024 | 0.021 | 0 |
| H21 | 303.0 | 242.2 | 120.4 | 303.0 | 242.2 | 120.4 | -0.026 | 0.003 | 0.005 | 0 |
| H22 | 293.3 | 127.3 | -13.3 | 293.3 | 127.3 | -13.3 | 0.091 | 0.027 | -0.013 | 0 |
| H23 | 40.8 | 364.1 | 237.9 | 40.8 | 364.1 | 237.9 | 1.091 | 0.597 | 1.080 | 0 |
| H24 | -6.5 | 416.0 | 76.2 | -6.5 | 416.0 | 76.2 | 0.498 | 1.206 | -0.927 | 0 |
| H25 | -115.4 | 315.3 | 171.7 | -115.4 | 315.3 | 171.7 | 3.590 | 0.404 | -0.905 | 0 |

Sum of the work: 35 zJ. Energy above the relaxed shape: 38 zJ